# Proton affinities (calculated, gas phase, 298.15 K, ±0.02 eV)

## CS(=O)(=O)c1cccc2cc(CO)[nH]c12

ion formed: atom, proton affinity (eV)
CS(=O)(=[OH+])c1cccc2cc(CO)[nH]c12: O, 8.719

## CCc1cc(N)no1

CCc1cc(N)[nH+]o1: N, 9.496
CCc1cc([NH3+])no1: N, 8.757

## CSC(NO)c1cn[nH]c1

CSC(NO)c1c[nH][nH+]c1: N, 9.467
CSC([NH2+]O)c1cn[nH]c1: N, 9.281
C[SH+]C(NO)c1cn[nH]c1: S, 8.967

## CC(C)CNc1cccc(-c2ccccc2)c1

CC(C)C[NH2+]c1cccc(-c2ccccc2)c1: N, 9.719

## S=Cc1ccc(Cl)cc1

[SH+]=Cc1ccc(Cl)cc1: S, 8.845

## COCCC=COC(F)(F)F

C[OH+]CCC=COC(F)(F)F: O, 8.450

## O=C(O)C1CC(=O)N(Cl)C1

O=C(O)C1CC(=[OH+])N(Cl)C1: O, 8.955
O=C1CC(C(O)=[OH+])CN1Cl: O, 8.235

## COC(Cl)(C#N)CNc1nnc(C#N)c(C)n1

COC(Cl)(C#N)CNc1nc(C)c(C#N)n[nH+]1: N, 9.209
COC(Cl)(C#N)CNc1n[nH+]c(C#N)c(C)n1: N, 9.058
COC(Cl)(C#N)CNc1nnc(C#[NH+])c(C)n1: N, 8.475
COC(Cl)(C#N)C[NH2+]c1nnc(C#N)c(C)n1: N, 8.409
COC(Cl)(C#[NH+])CNc1nnc(C#N)c(C)n1: N, 7.816